# Tautomers, calculated (gas phase, 298.15 K, from a machine-learned potential, ±1.9 kJ/mol)

tautomer A: tautomer B | ΔH (A to B) (kJ/mol) | ΔG (A to B) (kJ/mol) | B at equilibrium (%)
CC(=O)OC(CC#N)N=O: C=C(O)OC(CC#N)N=O | 120 | 121 | <1
CC(=O)OC(CC#N)N=O: C=C(O)OC(CC#N)=NO | 45 | 48 | <1
CC(=O)OC(CC#N)N=O: CC(=O)OC(CC#N)=NO | -59 | -58 | >99